## Tautomers (calculated, isolated molecules, 298.15 K, ±0.016 eV)

{"tautomer_a": "CC=C(O)CC1CC1", "tautomer_b": "CCC(=O)CC1CC1", "delta_h_a_to_b_ev": -0.448, "delta_g_a_to_b_ev": -0.469, "b_at_equilibrium": ">99"}
{"tautomer_a": "CCC(O)=CC1CC1", "tautomer_b": "CCC(=O)CC1CC1", "delta_h_a_to_b_ev": -0.386, "delta_g_a_to_b_ev": -0.415, "b_at_equilibrium": ">99"}